Isomers of C12H15BN2O4S, calculated (gas phase, 298.15 K, from a machine-learned potential, ±0.04 eV):

| isomer | ΔH relative to the lowest isomer listed (eV) |
| --- | --- |
| CN(C)CS(=O)(=O)c1ccnc2c(B(O)O)cccc12 | 0.526 |
| CCc1cc2c(B(O)O)ccc(C)c2c(S(N)(=O)=O)n1 | 0.000 |